**Proton affinities (calculated, isolated molecules, 298.15 K, ±2 kJ/mol)**

FC(F)(F)C1NCC1CSC1CCCc2nonc2C1:

ion formed: atom | proton affinity (kJ/mol)
- FC(F)(F)C1[NH2+]CC1CSC1CCCc2nonc2C1: N | 950
- FC(F)(F)C1NCC1CSC1CCCc2[nH+]onc2C1: N | 845
- FC(F)(F)C1NCC1CSC1CCCc2no[nH+]c2C1: N | 836
- FC(F)(F)C1NCC1C[SH+]C1CCCc2nonc2C1: S | 828

CCOC=O:

- CCOC=[OH+]: O | 796
- CC[OH+]C=O: O | 717

Cc1ccc(C2C=C(N(C)C)C2)cc1:

- Cc1ccc(C2C=C([NH+](C)C)C2)cc1: N | 924

CC(=O)c1csc(CO)n1:

- CC(=O)c1csc(CO)[nH+]1: N | 922

O=[N+]([O-])N1CCC(CO)CC1:

- O=[N+]([O-])[NH+]1CCC(CO)CC1: N | 851